Conformers (calculated, gas phase, atoms numbered as in the SMILES, hydrogens last, ±0.4 kJ/mol)

**C[C@H](O)CCN**

| conformer | shape | energy above the lowest (kJ/mol) |
| --- | --- | --- |
| 1 | C1-C2-O3-H11 -166°; C1-C2-C4-C5 -174°; C2-C4-C5-N6 -64°; C4-C5-N6-H16 -70°; hydrogen bond O3-H···N6 1.96 Å | 0.0 |
| 2 | C1-C2-O3-H11 -78°; C1-C2-C4-C5 57°; C2-C4-C5-N6 60°; C4-C5-N6-H16 -174°; hydrogen bond O3-H···N6 2.01 Å | 5.4 |
| 3 | C1-C2-O3-H11 -70°; C1-C2-C4-C5 -175°; C2-C4-C5-N6 -73°; C4-C5-N6-H16 -175°; hydrogen bond N6-H···O3 2.26 Å | 13.4 |
| 4 | C1-C2-O3-H11 65°; C1-C2-C4-C5 -173°; C2-C4-C5-N6 66°; C4-C5-N6-H16 -171° | 14.1 |
| 5 | C1-C2-O3-H11 56°; C1-C2-C4-C5 -177°; C2-C4-C5-N6 176°; C4-C5-N6-H16 -180° | 16.0 |

**C/N=C(/CB(O)O)C(F)F**

| conformer | shape | energy above the lowest (kJ/mol) |
| --- | --- | --- |
| 1 | N2-C3-C4-B5 -7°; C3-C4-B5-O6 -175°; C4-B5-O6-H16 -180°; C4-B5-O7-H17 -1°; N2-C3-C8-F9 -133°; hydrogen bond O7-H···N2 1.86 Å | 0.0 |
| 2 | N2-C3-C4-B5 -8°; C3-C4-B5-O6 -174°; C4-B5-O6-H16 1°; C4-B5-O7-H17 -1°; N2-C3-C8-F9 -133°; hydrogen bond O7-H···N2 1.87 Å | 11.8 |
| 3 | N2-C3-C4-B5 107°; C3-C4-B5-O6 -170°; C4-B5-O6-H16 -180°; C4-B5-O7-H17 3°; N2-C3-C8-F9 -79° | 16.2 |

**N/C=C(/CC(=O)O)C1CC1**

| conformer | shape | energy above the lowest (kJ/mol) |
| --- | --- | --- |
| 1 | H11-N1-C2-C3 -152°; C2-C3-C4-C5 -114°; C3-C4-C5-O6 6°; C4-C5-O7-H16 -179°; C2-C3-C8-C9 -121° | 0.0 |
| 2 | H11-N1-C2-C3 150°; C2-C3-C4-C5 -115°; C3-C4-C5-O6 5°; C4-C5-O7-H16 -180°; C2-C3-C8-C9 -58° | 0.6 |
| 3 | H11-N1-C2-C3 150°; C2-C3-C4-C5 -108°; C3-C4-C5-O6 -85°; C4-C5-O7-H16 -176°; C2-C3-C8-C9 -57° | 2.8 |
| 4 | H11-N1-C2-C3 -153°; C2-C3-C4-C5 -118°; C3-C4-C5-O6 -101°; C4-C5-O7-H16 -178°; C2-C3-C8-C9 -121° | 3.6 |

**CS/C=N\OC(=O)CCC(C)=O**

| conformer | shape | energy above the lowest (kJ/mol) |
| --- | --- | --- |
| 1 | C1-S2-C3-N4 178°; C3-N4-O5-C6 -173°; N4-O5-C6-O7 2°; O5-C6-C8-C9 -173°; C6-C8-C9-C10 67° | 0.0 |
| 2 | C1-S2-C3-N4 -179°; C3-N4-O5-C6 167°; N4-O5-C6-O7 -4°; O5-C6-C8-C9 167°; C6-C8-C9-C10 -67° | 0.2 |
| 3 | C1-S2-C3-N4 179°; C3-N4-O5-C6 -173°; N4-O5-C6-O7 3°; O5-C6-C8-C9 -178°; C6-C8-C9-C10 -67° | 0.3 |
| 4 | C1-S2-C3-N4 179°; C3-N4-O5-C6 -178°; N4-O5-C6-O7 0°; O5-C6-C8-C9 -177°; C6-C8-C9-C10 -180° | 3.6 |
| 5 | C1-S2-C3-N4 -180°; C3-N4-O5-C6 180°; N4-O5-C6-O7 180°; O5-C6-C8-C9 -180°; C6-C8-C9-C10 180° | 4.2 |

**CCOC(=O)OCCC(=O)O**

| conformer | shape | energy above the lowest (kJ/mol) |
| --- | --- | --- |
| 1 | C1-C2-O3-C4 180°; C2-O3-C4-O5 -1°; O3-C4-O6-C7 -180°; C4-O6-C7-C8 -79°; O6-C7-C8-C9 -175° | 0.0 |
| 2 | C1-C2-O3-C4 -179°; C2-O3-C4-O5 0°; O3-C4-O6-C7 178°; C4-O6-C7-C8 -176°; O6-C7-C8-C9 70° | 0.8 |
| 3 | C1-C2-O3-C4 178°; C2-O3-C4-O5 -1°; O3-C4-O6-C7 180°; C4-O6-C7-C8 -81°; O6-C7-C8-C9 -68° | 0.9 |
| 4 | C1-C2-O3-C4 82°; C2-O3-C4-O5 1°; O3-C4-O6-C7 180°; C4-O6-C7-C8 -81°; O6-C7-C8-C9 -68° | 1.0 |
| 5 | C1-C2-O3-C4 -82°; C2-O3-C4-O5 -1°; O3-C4-O6-C7 179°; C4-O6-C7-C8 -177°; O6-C7-C8-C9 71° | 1.0 |

**COC(=O)/C=C(/C)NC(C)=O**

| conformer | shape | energy above the lowest (kJ/mol) |
| --- | --- | --- |
| 1 | C1-O2-C3-O4 0°; O2-C3-C5-C6 179°; C5-C6-N8-C9 -179°; C6-N8-C9-C10 177°; hydrogen bond N8-H···O4 1.85 Å | 0.0 |
| 2 | C1-O2-C3-O4 0°; O2-C3-C5-C6 0°; C5-C6-N8-C9 -179°; C6-N8-C9-C10 178° | 19.1 |
| 3 | C1-O2-C3-O4 0°; O2-C3-C5-C6 -180°; C5-C6-N8-C9 -180°; C6-N8-C9-C10 0°; hydrogen bond N8-H···O4 1.88 Å | 24.8 |
| 4 | C1-O2-C3-O4 -179°; O2-C3-C5-C6 -180°; C5-C6-N8-C9 180°; C6-N8-C9-C10 -178°; hydrogen bond N8-H···O4 1.80 Å | 28.3 |